## Reaction enthalpies from bond strengths, calculated (gas phase, 298.15 K, bond dissociation enthalpies in kJ/mol, ±2 kJ/mol)

COC1CCCC1C=O + ammonia (N) -> NC1CCCC1C=O + methanol (CO): ΔH 11 kJ/mol
  broken: C-O in COC1CCCC1C=O 352, N-H in ammonia (N) 449
  formed: C-N in NC1CCCC1C=O 352, O-H in methanol (CO) 438